# Bonds broken and formed (computed, gas phase, 298.15 K, bond dissociation enthalpies in kJ/mol, ±2 kJ/mol)

O=C(O)c1cc(Cc2ccccc2)on1 + Cl -> Clc1cc(Cc2ccccc2)on1 + O=CO
Broken: C-C in O=C(O)c1cc(Cc2ccccc2)on1 445.2, Cl-H in Cl 431.1
Formed: C-Cl in Clc1cc(Cc2ccccc2)on1 410.0, C-H in O=CO 411.6
ΔH = 876.3 - 821.6 = 54.7 kJ/mol

CC(=O)C1CCN(C2CC2)C1 + C -> CC(=O)C1CCN(C)C1 + C1CC1
Broken: N-C in CC(=O)C1CCN(C2CC2)C1 373.8, C-H in C 438.0
Formed: N-C in CC(=O)C1CCN(C)C1 327.2, C-H in C1CC1 454.7
ΔH = 811.8 - 781.9 = 29.9 kJ/mol